Calculated torsional energies (isolated molecules, the rest relaxed at each angle, atoms numbered as in the SMILES, hydrogens last, machine-learned potential, ±0.4 kJ/mol)

O=CC(=O)c1ccc(Cl)cc1

C2-C3-C5-C6 angle (degrees): torsional energy (kJ/mol)
0: 0.0
30: 1.8
60: 13.4
90: 25.0
120: 13.8
150: 2.2
180: 0.2
210: 2.2
240: 13.8
270: 25.0
300: 13.4
330: 1.8

CC=C=CCc1ccccc1

C3-C4-C5-C6 angle (degrees): torsional energy (kJ/mol)
0: 0.0
30: 3.4
60: 7.4
90: 3.3
120: 0.8
150: 4.6
180: 9.4
210: 4.6
240: 0.8
270: 3.3
300: 7.4
330: 3.4

C=Cc1ccc(-c2ccccc2)s1

C5-C6-C7-C8 angle (degrees): torsional energy (kJ/mol)
0: 0.9
30: 0.0
60: 5.3
90: 10.9
120: 5.1
150: 0.0
180: 1.0
210: 0.0
240: 5.1
270: 10.9
300: 5.3
330: 0.0

CS/C=C/c1ccccc1

C1-S2-C3-C4 angle (degrees): torsional energy (kJ/mol)
0: 0.0
30: 6.5
60: 15.8
90: 14.9
120: 8.7
150: 5.8
180: 7.4
210: 5.8
240: 8.7
270: 14.9
300: 15.8
330: 6.5